Geometry (calculated, gas phase, Å, at the energy minimum)

23
C8H12N2O
H 1.4464 1.8150 1.9735
C -0.3738 -1.5722 -0.0856
C 0.0056 -0.4093 -0.7249
C -0.2253 0.4904 2.1461
H 0.0127 -3.5894 -0.5781
H 1.2009 -0.1262 -2.6037
C 0.7988 -2.1553 -1.9058
N 0.1273 -2.6239 -0.8166
H -1.9452 0.4219 0.8817
H 1.2581 -2.8245 -2.6105
C 1.2515 0.7632 2.1809
H -1.2393 2.0249 1.1215
N -0.2323 0.9113 -0.2952
H -0.9298 -1.7375 0.8193
C 0.7498 -0.7837 -1.8819
H -0.7903 2.8010 -0.9714
H -1.7875 1.4843 -1.6320
H 1.6457 0.4842 3.1530
C -0.7717 1.7751 -1.3351
C -0.9982 0.9764 0.9281
H -0.1338 1.7364 -2.2135
O -0.8113 -0.0534 3.0567
H 1.7416 0.1912 1.3934
SMILES: CC(=O)CN(C)c1cc[nH]c1

20
C6H11NO2
O -2.6827 0.3083 -1.8219
C 0.1565 -0.9973 2.7575
H -0.2862 0.6442 -3.3306
H 0.4669 -1.9585 2.3363
H -1.7823 -0.3956 1.1257
C -0.7631 -0.3018 0.7335
C -1.5297 0.5373 -1.5635
H 1.2907 -1.0631 -1.0279
H -0.8314 -1.1174 3.2119
H -1.0039 1.7519 0.1888
H 2.3449 0.0517 -1.8957
C -0.7267 0.8094 -0.2801
C 0.5104 0.9388 -1.2184
H 0.8673 -0.6937 3.5201
H 2.1950 0.1696 -0.1369
C 1.6531 -0.0367 -1.0581
H -0.5007 -1.2628 0.2745
N -0.4054 0.6455 -2.3311
O 0.1423 0.0081 1.7697
H 0.8849 1.9621 -1.2538
SMILES: COC[C@@H]1C(=O)N[C@@H]1C

20
C6H11NO2
H -0.5458 -1.2188 -2.3399
H -0.8626 -2.8466 1.3840
H 1.4913 3.3431 0.1061
H 1.1518 0.5799 1.2099
H 0.7992 -1.4270 -0.2631
H 2.7163 2.0562 0.1481
C -1.2362 -0.7216 1.5581
C -0.7315 0.0485 0.3255
C 1.8797 2.4687 -0.4239
C -0.9302 -1.7985 -1.5017
O 0.8703 1.5033 -0.6155
C -0.2870 -1.3327 -0.2183
H -2.0109 -1.6687 -1.4514
H -1.5308 0.5031 -0.2582
O -1.7427 -0.4244 2.6084
H 2.2312 2.7706 -1.4057
N -0.8486 -1.9116 1.0118
C 0.3546 1.0465 0.6155
H -0.0496 1.8811 1.1990
H -0.7185 -2.8510 -1.6888
SMILES: COC[C@@H]1C(=O)N[C@H]1C

14
C5H5N3O
H -2.0910 -0.5732 -1.3620
C -0.4964 -1.6681 -0.3669
C -0.6222 0.6755 -0.4067
C 1.0760 -0.3867 0.6430
C -1.1809 -0.5352 -0.7855
H -0.8586 -2.6596 -0.6063
C -1.2571 1.9761 -0.7754
O -2.2879 2.0543 -1.3981
N 2.2465 -0.3155 1.3281
H 2.4825 0.5657 1.7427
N 0.4995 0.7748 0.3047
H -0.7045 2.8635 -0.4300
H 2.5688 -1.1567 1.7672
N 0.6253 -1.6149 0.3450
SMILES: Nc1nccc(C=O)n1

14
C5H6ClNO
H 0.5171 -1.2755 1.2929
C 0.9010 -0.8809 0.3581
H 2.5011 -2.2461 0.2380
C 0.1431 0.2525 -0.2368
Cl -2.0170 0.2261 -2.0450
C -1.3895 0.0533 -0.4127
N -0.2004 1.3367 0.6927
H -1.7733 -0.8674 0.0166
O -2.4723 1.9463 0.8943
C 1.9842 -1.4097 -0.2077
H 0.3722 1.9882 1.2033
H 0.6106 0.6052 -1.1559
H 2.3767 -1.0171 -1.1364
C -1.5535 1.2884 0.4987
SMILES: C=C[C@@H]1NC(=O)[C@H]1Cl

39
C14H24S
H 1.9980 1.7261 -2.4779
H 2.4810 0.5769 0.3085
C -0.4528 -2.1257 -0.6184
C -0.3187 -3.5734 -0.1624
H -0.4672 0.6751 -2.9601
C -0.7927 1.4738 -2.2862
H 0.0235 2.9480 -3.6014
C -0.0317 -1.0633 1.6780
H -1.5037 -1.8360 -0.5747
H -1.6070 0.2317 -0.7577
H 0.7272 -3.8839 -0.1512
C 0.3961 -1.1516 0.1981
C 1.0643 1.2214 1.7698
C 1.5125 2.6273 -2.1018
C 1.5098 1.0798 0.3173
C 0.9404 -0.1454 2.4310
H 0.1115 1.7540 1.8031
C -2.3950 -1.4216 2.4167
H 0.6180 -0.0365 3.4676
H 1.0382 -0.0100 -1.4497
H -0.3950 3.5694 -2.0135
H -1.8218 1.7085 -2.5661
H -3.4064 -1.0709 2.5643
C 0.0523 2.7189 -2.5324
H -0.7206 -3.7163 0.8399
H 2.0659 3.4749 -2.5061
C -1.4572 -0.6387 1.8829
H -2.1709 -2.4354 2.7248
H 1.4127 -1.5678 0.2229
S 1.7661 2.7670 -0.3151
H 1.7820 1.8394 2.3125
H -0.8595 -4.2436 -0.8294
C -0.7775 0.9302 -0.8559
H -0.9723 1.7460 -0.1555
H -1.7279 0.3705 1.5950
C 0.5413 0.2193 -0.5014
H 1.9243 -0.6230 2.4475
H 0.0627 -2.0657 2.1035
H -0.1500 -2.0496 -1.6666
SMILES: C=C[C@@H]1CC[C@@H]2SCCCC[C@@H]2[C@@H]1CC